# Conformers, computed (isolated molecules, atoms numbered as in the SMILES, hydrogens last, from a machine-learned potential, ±0.4 kJ/mol)

## C=CC[C@@H]1C[N@@]1CN

| conformer | shape | energy above the lowest (kJ/mol) |
| --- | --- | --- |
| 1 | C1-C2-C3-C4 118°; C2-C3-C4-C5 146°; C5-N6-C7-N8 155°; N6-C7-N8-H19 -62° | 0.00 |
| 2 | C1-C2-C3-C4 121°; C2-C3-C4-C5 147°; C5-N6-C7-N8 -89°; N6-C7-N8-H19 -55° | 1.56 |
| 3 | C1-C2-C3-C4 -110°; C2-C3-C4-C5 155°; C5-N6-C7-N8 157°; N6-C7-N8-H19 -60° | 2.30 |
| 4 | C1-C2-C3-C4 -123°; C2-C3-C4-C5 29°; C5-N6-C7-N8 -89°; N6-C7-N8-H19 -55° | 3.82 |
| 5 | C1-C2-C3-C4 4°; C2-C3-C4-C5 -86°; C5-N6-C7-N8 156°; N6-C7-N8-H19 -63° | 3.99 |

## C=CC[C@@H]1C[N@]1CN

| conformer | shape | energy above the lowest (kJ/mol) |
| --- | --- | --- |
| 1 | C1-C2-C3-C4 -127°; C2-C3-C4-C5 152°; C5-N6-C7-N8 -163°; N6-C7-N8-H19 -54° | 0.00 |
| 2 | C1-C2-C3-C4 -2°; C2-C3-C4-C5 157°; C5-N6-C7-N8 -163°; N6-C7-N8-H19 64° | 0.37 |
| 3 | C1-C2-C3-C4 -116°; C2-C3-C4-C5 -87°; C5-N6-C7-N8 -155°; N6-C7-N8-H19 63° | 3.39 |
| 4 | C1-C2-C3-C4 -124°; C2-C3-C4-C5 151°; C5-N6-C7-N8 91°; N6-C7-N8-H19 -64° | 3.90 |
| 5 | C1-C2-C3-C4 -115°; C2-C3-C4-C5 -92°; C5-N6-C7-N8 95°; N6-C7-N8-H19 -65° | 3.92 |

## C=CC[C@@H]1C[N@@]1OC(F)(F)F

| conformer | shape | energy above the lowest (kJ/mol) |
| --- | --- | --- |
| 1 | C1-C2-C3-C4 120°; C2-C3-C4-C5 151°; C5-N6-O7-C8 -172°; N6-O7-C8-F9 -60° | 0.00 |
| 2 | C1-C2-C3-C4 122°; C2-C3-C4-C5 149°; C5-N6-O7-C8 -162°; N6-O7-C8-F9 -59° | 0.15 |
| 3 | C1-C2-C3-C4 -117°; C2-C3-C4-C5 30°; C5-N6-O7-C8 -149°; N6-O7-C8-F9 -60° | 2.36 |
| 4 | C1-C2-C3-C4 -117°; C2-C3-C4-C5 -86°; C5-N6-O7-C8 -152°; N6-O7-C8-F9 61° | 2.44 |
| 5 | C1-C2-C3-C4 3°; C2-C3-C4-C5 -87°; C5-N6-O7-C8 -152°; N6-O7-C8-F9 -61° | 2.97 |